Electron affinities of radicals, computed (gas phase, 298.15 K, ±0.02 eV)

radical	anion	electron affinity (eV)
Cc1cccnc1C[O]	Cc1cccnc1C[O-]	2.137
Cc1cccnc1[O]	Cc1cccnc1[O-]	2.635
Cc1ncccc1C[NH]	Cc1ncccc1C[NH-]	1.224
Cc1ncccc1[O]	Cc1ncccc1[O-]	2.464